## Computed enthalpies of homolysis (isolated molecules, 298.15 K, ±0.5 kcal/mol)

### C#CC1CN(S)CCO1

{"bond": "C-C", "radicals_formed": "[C]#C + SN1C[CH]OCC1", "enthalpy_of_homolysis_kcal_per_mol": 119.9}
{"bond": "N-S", "radicals_formed": "C#CC1C[N]CCO1 + [SH]", "enthalpy_of_homolysis_kcal_per_mol": 62.1}
{"bond": "C-H", "radicals_formed": "[C]#CC1CN(S)CCO1 + [H]", "enthalpy_of_homolysis_kcal_per_mol": 133.0}
{"bond": "C-H", "radicals_formed": "C#C[C]1CN(S)CCO1 + [H]", "enthalpy_of_homolysis_kcal_per_mol": 86.2}
{"bond": "C-H", "radicals_formed": "C#CC1[CH]N(S)CCO1 + [H]", "enthalpy_of_homolysis_kcal_per_mol": 95.2}
{"bond": "S-H", "radicals_formed": "C#CC1CN([S])CCO1 + [H]", "enthalpy_of_homolysis_kcal_per_mol": 70.6}
{"bond": "C-H", "radicals_formed": "C#CC1CN(S)[CH]CO1 + [H]", "enthalpy_of_homolysis_kcal_per_mol": 94.8}
{"bond": "C-H", "radicals_formed": "C#CC1CN(S)C[CH]O1 + [H]", "enthalpy_of_homolysis_kcal_per_mol": 97.0}

### O=[N+]([O-])COCO

{"bond": "C-O", "radicals_formed": "[CH2][N+](=O)[O-] + [O]CO", "enthalpy_of_homolysis_kcal_per_mol": 85.9}
{"bond": "C-O", "radicals_formed": "[O]C[N+](=O)[O-] + [CH2]O", "enthalpy_of_homolysis_kcal_per_mol": 91.3}
{"bond": "C-O", "radicals_formed": "[CH2]OC[N+](=O)[O-] + [OH]", "enthalpy_of_homolysis_kcal_per_mol": 100.6}
{"bond": "C-H", "radicals_formed": "O=[N+]([O-])[CH]OCO + [H]", "enthalpy_of_homolysis_kcal_per_mol": 92.0}
{"bond": "C-H", "radicals_formed": "O=[N+]([O-])CO[CH]O + [H]", "enthalpy_of_homolysis_kcal_per_mol": 98.6}
{"bond": "O-H", "radicals_formed": "[O]COC[N+](=O)[O-] + [H]", "enthalpy_of_homolysis_kcal_per_mol": 105.3}
{"bond": "C-N", "radicals_formed": "O=[N+][O-] + [CH2]OCO", "enthalpy_of_homolysis_kcal_per_mol": 59.7}

### CC(=O)C(=O)CN(C)C

{"bond": "C-C", "radicals_formed": "[CH3] + CN(C)CC(=O)[C]=O", "enthalpy_of_homolysis_kcal_per_mol": 81.5}
{"bond": "C-C", "radicals_formed": "C[C]=O + CN(C)C[C]=O", "enthalpy_of_homolysis_kcal_per_mol": 70.9}
{"bond": "C-C", "radicals_formed": "CC(=O)[C]=O + [CH2]N(C)C", "enthalpy_of_homolysis_kcal_per_mol": 73.8}
{"bond": "C-N", "radicals_formed": "[CH2]C(=O)C(C)=O + C[N]C", "enthalpy_of_homolysis_kcal_per_mol": 70.4}
{"bond": "C-N", "radicals_formed": "C[N]CC(=O)C(C)=O + [CH3]", "enthalpy_of_homolysis_kcal_per_mol": 79.0}
{"bond": "C-H", "radicals_formed": "[CH2]C(=O)C(=O)CN(C)C + [H]", "enthalpy_of_homolysis_kcal_per_mol": 95.4}
{"bond": "C-H", "radicals_formed": "CC(=O)C(=O)[CH]N(C)C + [H]", "enthalpy_of_homolysis_kcal_per_mol": 70.7}
{"bond": "C-H", "radicals_formed": "[CH2]N(C)CC(=O)C(C)=O + [H]", "enthalpy_of_homolysis_kcal_per_mol": 92.5}

### COC(=O)OC[N+](=O)[O-]

{"bond": "C-O", "radicals_formed": "[CH3] + [O]C(=O)OC[N+](=O)[O-]", "enthalpy_of_homolysis_kcal_per_mol": 91.2}
{"bond": "C-O", "radicals_formed": "C[O] + O=[C]OC[N+](=O)[O-]", "enthalpy_of_homolysis_kcal_per_mol": 105.9}
{"bond": "C-O", "radicals_formed": "CO[C]=O + [O]C[N+](=O)[O-]", "enthalpy_of_homolysis_kcal_per_mol": 101.1}
{"bond": "C-O", "radicals_formed": "COC([O])=O + [CH2][N+](=O)[O-]", "enthalpy_of_homolysis_kcal_per_mol": 87.6}
{"bond": "C-H", "radicals_formed": "[CH2]OC(=O)OC[N+](=O)[O-] + [H]", "enthalpy_of_homolysis_kcal_per_mol": 100.8}
{"bond": "C-H", "radicals_formed": "COC(=O)O[CH][N+](=O)[O-] + [H]", "enthalpy_of_homolysis_kcal_per_mol": 100.3}
{"bond": "C-N", "radicals_formed": "[CH2]OC(=O)OC + O=[N+][O-]", "enthalpy_of_homolysis_kcal_per_mol": 58.9}

### CC#CCC=C=CCl

{"bond": "C-C", "radicals_formed": "[CH3] + [C]#CCC=C=CCl", "enthalpy_of_homolysis_kcal_per_mol": 125.8}
{"bond": "C-C", "radicals_formed": "[C]#CC + [CH2]C=C=CCl", "enthalpy_of_homolysis_kcal_per_mol": 109.6}
{"bond": "C-C", "radicals_formed": "[CH2]C#CC + [CH]=C=CCl", "enthalpy_of_homolysis_kcal_per_mol": 65.7}
{"bond": "C-Cl", "radicals_formed": "[CH]=C=CCC#CC + [Cl]", "enthalpy_of_homolysis_kcal_per_mol": 71.2}
{"bond": "C-H", "radicals_formed": "[CH2]C#CCC=C=CCl + [H]", "enthalpy_of_homolysis_kcal_per_mol": 91.1}
{"bond": "C-H", "radicals_formed": "CC#C[CH]C=C=CCl + [H]", "enthalpy_of_homolysis_kcal_per_mol": 78.3}
{"bond": "C-H", "radicals_formed": "CC#CC[C]=C=CCl + [H]", "enthalpy_of_homolysis_kcal_per_mol": 88.0}
{"bond": "C-H", "radicals_formed": "CC#CCC=C=[C]Cl + [H]", "enthalpy_of_homolysis_kcal_per_mol": 94.5}

### NCC1=CC1C(F)(F)F

{"bond": "C-N", "radicals_formed": "[NH2] + [CH2]C1=CC1C(F)(F)F", "enthalpy_of_homolysis_kcal_per_mol": 72.0}
{"bond": "C-C", "radicals_formed": "[CH2]N + FC(F)(F)C1[C]=C1", "enthalpy_of_homolysis_kcal_per_mol": 98.2}
{"bond": "C-C", "radicals_formed": "NCC1=C[CH]1 + F[C](F)F", "enthalpy_of_homolysis_kcal_per_mol": 102.1}
{"bond": "C-F", "radicals_formed": "NCC1=CC1[C](F)F + [F]", "enthalpy_of_homolysis_kcal_per_mol": 126.6}
{"bond": "N-H", "radicals_formed": "[NH]CC1=CC1C(F)(F)F + [H]", "enthalpy_of_homolysis_kcal_per_mol": 101.5}
{"bond": "C-H", "radicals_formed": "N[CH]C1=CC1C(F)(F)F + [H]", "enthalpy_of_homolysis_kcal_per_mol": 76.9}
{"bond": "C-H", "radicals_formed": "NCC1=[C]C1C(F)(F)F + [H]", "enthalpy_of_homolysis_kcal_per_mol": 111.4}
{"bond": "C-H", "radicals_formed": "NCC1=C[C]1C(F)(F)F + [H]", "enthalpy_of_homolysis_kcal_per_mol": 101.4}

### CC(C(=O)O)C1CC1

{"bond": "C-C", "radicals_formed": "[CH3] + O=C(O)[CH]C1CC1", "enthalpy_of_homolysis_kcal_per_mol": 79.2}
{"bond": "C-C", "radicals_formed": "C[CH]C1CC1 + O=[C]O", "enthalpy_of_homolysis_kcal_per_mol": 89.2}
{"bond": "C-O", "radicals_formed": "CC([C]=O)C1CC1 + [OH]", "enthalpy_of_homolysis_kcal_per_mol": 108.8}
{"bond": "C-C", "radicals_formed": "C[CH]C(=O)O + [CH]1CC1", "enthalpy_of_homolysis_kcal_per_mol": 90.7}
{"bond": "C-H", "radicals_formed": "[CH2]C(C(=O)O)C1CC1 + [H]", "enthalpy_of_homolysis_kcal_per_mol": 102.5}
{"bond": "C-H", "radicals_formed": "C[C](C(=O)O)C1CC1 + [H]", "enthalpy_of_homolysis_kcal_per_mol": 87.5}
{"bond": "O-H", "radicals_formed": "CC(C([O])=O)C1CC1 + [H]", "enthalpy_of_homolysis_kcal_per_mol": 109.0}
{"bond": "C-H", "radicals_formed": "CC([C]1CC1)C(=O)O + [H]", "enthalpy_of_homolysis_kcal_per_mol": 106.6}
{"bond": "C-H", "radicals_formed": "CC(C(=O)O)C1[CH]C1 + [H]", "enthalpy_of_homolysis_kcal_per_mol": 108.7}

### [SiH3]CC=CC1CC1

{"bond": "C-Si", "radicals_formed": "[SiH3] + [CH2]C=CC1CC1", "enthalpy_of_homolysis_kcal_per_mol": 70.7}
{"bond": "C-C", "radicals_formed": "[CH2][SiH3] + [CH]=CC1CC1", "enthalpy_of_homolysis_kcal_per_mol": 98.9}
{"bond": "C-C", "radicals_formed": "[CH]=CC[SiH3] + [CH]1CC1", "enthalpy_of_homolysis_kcal_per_mol": 110.8}
{"bond": "Si-H", "radicals_formed": "[SiH2]CC=CC1CC1 + [H]", "enthalpy_of_homolysis_kcal_per_mol": 92.6}
{"bond": "C-H", "radicals_formed": "[SiH3][CH]C=CC1CC1 + [H]", "enthalpy_of_homolysis_kcal_per_mol": 83.9}
{"bond": "C-H", "radicals_formed": "[SiH3]C[C]=CC1CC1 + [H]", "enthalpy_of_homolysis_kcal_per_mol": 108.4}
{"bond": "C-H", "radicals_formed": "[SiH3]CC=[C]C1CC1 + [H]", "enthalpy_of_homolysis_kcal_per_mol": 107.5}
{"bond": "C-H", "radicals_formed": "[SiH3]CC=C[C]1CC1 + [H]", "enthalpy_of_homolysis_kcal_per_mol": 94.0}
{"bond": "C-H", "radicals_formed": "[SiH3]CC=CC1[CH]C1 + [H]", "enthalpy_of_homolysis_kcal_per_mol": 109.2}